Calculated conformers (isolated molecules, atoms numbered as in the SMILES, hydrogens last, machine-learned potential, ±0.1 kcal/mol)

**CN(C)[C@H]1[C@H](NC(=O)[C@H]2CCNC2)[C@@H]1OCc1c(F)nnn1C**

conformer: shape | energy above the lowest (kcal/mol)
1: C1-N2-C4-C5 83°; C4-C5-N6-C7 -138°; C5-N6-C7-O8 -9°; N6-C7-C9-C10 -76°; C5-C14-O15-C16 -169°; hydrogen bond N6-H···N12 2.11 Å | 0.00
2: C1-N2-C4-C5 -153°; C4-C5-N6-C7 -154°; C5-N6-C7-O8 0°; N6-C7-C9-C10 139°; C5-C14-O15-C16 93° | 0.62
3: C1-N2-C4-C5 82°; C4-C5-N6-C7 88°; C5-N6-C7-O8 3°; N6-C7-C9-C10 141°; C5-C14-O15-C16 -147° | 2.59
4: C1-N2-C4-C5 -154°; C4-C5-N6-C7 -136°; C5-N6-C7-O8 -7°; N6-C7-C9-C10 165°; C5-C14-O15-C16 108° | 2.85
5: C1-N2-C4-C5 -153°; C4-C5-N6-C7 92°; C5-N6-C7-O8 -2°; N6-C7-C9-C10 160°; C5-C14-O15-C16 97° | 3.80

**CN(C)[C@H]1[C@@H](NC(=O)[C@H]2CCNC2)[C@H]1OCc1c(F)nnn1C**

1: C1-N2-C4-C5 88°; C4-C5-N6-C7 147°; C5-N6-C7-O8 13°; N6-C7-C9-C10 -62°; C5-C14-O15-C16 -176°; hydrogen bond N6-H···N12 2.17 Å | 0.00
2: C1-N2-C4-C5 92°; C4-C5-N6-C7 172°; C5-N6-C7-O8 2°; N6-C7-C9-C10 162°; C5-C14-O15-C16 -82° | 0.19
3: C1-N2-C4-C5 93°; C4-C5-N6-C7 171°; C5-N6-C7-O8 1°; N6-C7-C9-C10 157°; C5-C14-O15-C16 -82° | 0.45
4: C1-N2-C4-C5 91°; C4-C5-N6-C7 -171°; C5-N6-C7-O8 -3°; N6-C7-C9-C10 -164°; C5-C14-O15-C16 -79° | 1.69
5: C1-N2-C4-C5 -143°; C4-C5-N6-C7 143°; C5-N6-C7-O8 14°; N6-C7-C9-C10 145°; C5-C14-O15-C16 -170°; hydrogen bond N6-H···N2 2.24 Å | 2.40

**C[C@]12CCCC[C@H]1[C@@H](OCc1ccccc1C(F)F)CC2**

1: C7-C8-O9-C10 -72°; C8-O9-C10-C11 -168°; O9-C10-C11-C12 118°; C15-C16-C17-F18 -9°; C1 on C2 equatorial; C21 on C2 axial; C8 on C7 equatorial | 0.00
2: C7-C8-O9-C10 -172°; C8-O9-C10-C11 64°; O9-C10-C11-C12 -130°; C15-C16-C17-F18 -38°; C1 on C2 equatorial; C21 on C2 axial; C8 on C7 equatorial | 0.13
3: C7-C8-O9-C10 -73°; C8-O9-C10-C11 -178°; O9-C10-C11-C12 10°; C15-C16-C17-F18 127°; C1 on C2 equatorial; C21 on C2 axial; C8 on C7 equatorial | 0.55
4: C7-C8-O9-C10 -77°; C8-O9-C10-C11 -75°; O9-C10-C11-C12 -26°; C15-C16-C17-F18 -119°; C1 on C2 equatorial; C21 on C2 axial; C8 on C7 equatorial | 0.91
5: C7-C8-O9-C10 -73°; C8-O9-C10-C11 -167°; O9-C10-C11-C12 -119°; C15-C16-C17-F18 97°; C1 on C2 equatorial; C21 on C2 axial; C8 on C7 equatorial | 2.89

**O=S(=O)(c1ccccc1/C=N/O)[C@H]1CCCc2cnccc2C1**

1: O1-S2-C4-C5 -3°; C8-C9-C10-N11 -28°; C10-N11-O12-H29 179°; O1-S2-C13-C14 -73° | 0.00
2: O1-S2-C4-C5 141°; C8-C9-C10-N11 23°; C10-N11-O12-H29 -179°; O1-S2-C13-C14 39° | 0.57
3: O1-S2-C4-C5 134°; C8-C9-C10-N11 27°; C10-N11-O12-H29 -180°; O1-S2-C13-C14 174° | 0.65
4: O1-S2-C4-C5 -29°; C8-C9-C10-N11 -31°; C10-N11-O12-H29 179°; O1-S2-C13-C14 45° | 0.74
5: O1-S2-C4-C5 -15°; C8-C9-C10-N11 -31°; C10-N11-O12-H29 -180°; O1-S2-C13-C14 52° | 1.97

**O=C(Nc1ccoc1)N[C@@]12CCCC[C@@H]1CCCC2**

1: O1-C2-N3-C4 -162°; C2-N3-C4-C5 57°; O1-C2-N9-C10 -6°; C2-N9-C10-C11 -61°; N9 on C10 equatorial; C19 on C10 axial; C16 on C15 equatorial; N9 on C10 axial; C11 on C10 equatorial; C14 on C15 axial | 0.00
2: O1-C2-N3-C4 -5°; C2-N3-C4-C5 -175°; O1-C2-N9-C10 -7°; C2-N9-C10-C11 66°; N9 on C10 equatorial; C19 on C10 axial; C16 on C15 equatorial; N9 on C10 axial; C11 on C10 equatorial; C14 on C15 axial | 0.35
3: O1-C2-N3-C4 -3°; C2-N3-C4-C5 -178°; O1-C2-N9-C10 159°; C2-N9-C10-C11 -49°; N9 on C10 equatorial; C19 on C10 axial; C16 on C15 equatorial; N9 on C10 axial; C11 on C10 equatorial; C14 on C15 axial | 2.84
4: O1-C2-N3-C4 -3°; C2-N3-C4-C5 -175°; O1-C2-N9-C10 -3°; C2-N9-C10-C11 61° | 5.38
5: O1-C2-N3-C4 -165°; C2-N3-C4-C5 -161°; O1-C2-N9-C10 -8°; C2-N9-C10-C11 66° | 5.49

**COC(=O)c1cc(O)cc(OC)n1**

1: C1-O2-C3-O4 0°; O2-C3-C5-C6 180°; C6-C7-O8-H18 0°; C9-C10-O11-C12 180° | 0.00
2: C1-O2-C3-O4 0°; O2-C3-C5-C6 -179°; C6-C7-O8-H18 -180°; C9-C10-O11-C12 180° | 0.29
3: C1-O2-C3-O4 0°; O2-C3-C5-C6 -1°; C6-C7-O8-H18 179°; C9-C10-O11-C12 180° | 1.01
4: C1-O2-C3-O4 0°; O2-C3-C5-C6 -179°; C6-C7-O8-H18 0°; C9-C10-O11-C12 0° | 4.15